## Bond dissociation enthalpy by substituent (calculated, gas phase, 298.15 K, ±2 kJ/mol)

| substituent | molecule | product | bond dissociation enthalpy (kJ/mol) |
| --- | --- | --- | --- |
| carbamoyl | NC(=O)c1cccc(CCF)c1 | NC(=O)c1cc[c]c(CCF)c1 + [H] | 471.3 |
| H | FCCc1ccccc1 | FCCc1[c]cccc1 + [H] | 471.4 |
| methyl | Cc1cccc(CCF)c1 | Cc1cc[c]c(CCF)c1 + [H] | 472.7 |
| ethynyl | C#Cc1cccc(CCF)c1 | C#Cc1cc[c]c(CCF)c1 + [H] | 472.8 |
| 4-methylphenyl | Cc1ccc(-c2cccc(CCF)c2)cc1 | Cc1ccc(-c2cc[c]c(CCF)c2)cc1 + [H] | 472.8 |
| oxiranyl | FCCc1cccc(C2CO2)c1 | FCCc1[c]ccc(C2CO2)c1 + [H] | 472.8 |
| phenyl | FCCc1cccc(-c2ccccc2)c1 | FCCc1[c]ccc(-c2ccccc2)c1 + [H] | 472.9 |
| cyclopropyl | FCCc1cccc(C2CC2)c1 | FCCc1[c]ccc(C2CC2)c1 + [H] | 473.4 |
| methylthio | CSc1cccc(CCF)c1 | CSc1cc[c]c(CCF)c1 + [H] | 474.0 |
| chloro | FCCc1cccc(Cl)c1 | FCCc1[c]ccc(Cl)c1 + [H] | 474.6 |
| amino | Nc1cccc(CCF)c1 | Nc1cc[c]c(CCF)c1 + [H] | 475.9 |

| substituent | molecule | product | bond dissociation enthalpy (kJ/mol) |
| --- | --- | --- | --- |
| isopropyl | CC(C)c1cccnc1Cc1ccccc1 | CC(C)c1[c]ccnc1Cc1ccccc1 + [H] | 464.3 |
| acetyl | CC(=O)c1cccnc1Cc1ccccc1 | CC(=O)c1[c]ccnc1Cc1ccccc1 + [H] | 464.9 |
| dimethylamino | CN(C)c1cccnc1Cc1ccccc1 | CN(C)c1[c]ccnc1Cc1ccccc1 + [H] | 465.0 |
| methylthio | CSc1cccnc1Cc1ccccc1 | CSc1[c]ccnc1Cc1ccccc1 + [H] | 466.5 |
| aminomethyl | NCc1cccnc1Cc1ccccc1 | NCc1[c]ccnc1Cc1ccccc1 + [H] | 467.0 |
| ethyl | CCc1cccnc1Cc1ccccc1 | CCc1[c]ccnc1Cc1ccccc1 + [H] | 467.3 |
| vinyl | C=Cc1cccnc1Cc1ccccc1 | C=Cc1[c]ccnc1Cc1ccccc1 + [H] | 467.3 |
| H | c1ccc(Cc2ccccn2)cc1 | [c]1ccnc(Cc2ccccc2)c1 + [H] | 467.8 |
| methyl | Cc1cccnc1Cc1ccccc1 | Cc1[c]ccnc1Cc1ccccc1 + [H] | 468.0 |
| methoxy | COc1cccnc1Cc1ccccc1 | COc1[c]ccnc1Cc1ccccc1 + [H] | 468.3 |
| amino | Nc1cccnc1Cc1ccccc1 | Nc1[c]ccnc1Cc1ccccc1 + [H] | 470.5 |
| formyl | O=Cc1cccnc1Cc1ccccc1 | O=Cc1[c]ccnc1Cc1ccccc1 + [H] | 470.9 |
| mercapto | Sc1cccnc1Cc1ccccc1 | Sc1[c]ccnc1Cc1ccccc1 + [H] | 471.7 |
| methoxycarbonyl | COC(=O)c1cccnc1Cc1ccccc1 | COC(=O)c1[c]ccnc1Cc1ccccc1 + [H] | 472.0 |
| bromo | Brc1cccnc1Cc1ccccc1 | Brc1[c]ccnc1Cc1ccccc1 + [H] | 473.8 |
| ethynyl | C#Cc1cccnc1Cc1ccccc1 | C#Cc1[c]ccnc1Cc1ccccc1 + [H] | 473.8 |
| trifluoromethyl | FC(F)(F)c1cccnc1Cc1ccccc1 | FC(F)(F)c1[c]ccnc1Cc1ccccc1 + [H] | 474.0 |
| chloro | Clc1cccnc1Cc1ccccc1 | Clc1[c]ccnc1Cc1ccccc1 + [H] | 476.0 |
| fluoro | Fc1cccnc1Cc1ccccc1 | Fc1[c]ccnc1Cc1ccccc1 + [H] | 479.4 |
| nitro | O=[N+]([O-])c1cccnc1Cc1ccccc1 | O=[N+]([O-])c1[c]ccnc1Cc1ccccc1 + [H] | 480.7 |

| substituent | molecule | product | bond dissociation enthalpy (kJ/mol) |
| --- | --- | --- | --- |
| dimethylamino | CSCC#CCN(C)C | [CH2]SC + [C]#CCN(C)C | 483.4 |
| H | CC#CCSC | [C]#CC + [CH2]SC | 484.1 |
| methyl | CCC#CCSC | [C]#CCC + [CH2]SC | 484.4 |
| methoxy | COCC#CCSC | [C]#CCOC + [CH2]SC | 486.3 |
| hydroxymethyl | CSCC#CCCO | [CH2]SC + [C]#CCCO | 486.4 |
| tert-butyl | CSCC#CCC(C)(C)C | [CH2]SC + [C]#CCC(C)(C)C | 486.6 |
| hydroxy | CSCC#CCO | [CH2]SC + [C]#CCO | 486.6 |
| vinyl | C=CCC#CCSC | [C]#CCC=C + [CH2]SC | 487.5 |
| ethynyl | C#CCC#CCSC | [C]#CCC#C + [CH2]SC | 487.9 |
| mercapto | CSCC#CCS | [CH2]SC + [C]#CCS | 488.6 |
| acetyl | CSCC#CCC(C)=O | [CH2]SC + [C]#CCC(C)=O | 489.2 |
| fluoro | CSCC#CCF | [CH2]SC + [C]#CCF | 489.6 |
| carbamoyl | CSCC#CCC(N)=O | [CH2]SC + [C]#CCC(N)=O | 491.2 |
| bromo | CSCC#CCBr | [CH2]SC + [C]#CCBr | 491.3 |
| trifluoromethyl | CSCC#CCC(F)(F)F | [CH2]SC + [C]#CCC(F)(F)F | 491.5 |
| methoxycarbonyl | COC(=O)CC#CCSC | [C]#CCC(=O)OC + [CH2]SC | 492.6 |
| acetoxy | CSCC#CCOC(C)=O | [CH2]SC + [C]#CCOC(C)=O | 492.7 |
| carboxy | CSCC#CCC(=O)O | [CH2]SC + [C]#CCC(=O)O | 492.9 |
| nitro | CSCC#CC[N+](=O)[O-] | [CH2]SC + [C]#CC[N+](=O)[O-] | 498.7 |
| methylsulfonyl | CSCC#CCS(C)(=O)=O | [CH2]SC + [C]#CCS(C)(=O)=O | 499.7 |